**Calculated isomers (isolated molecules, 298.15 K, ±0.2 kcal/mol)**

C5H7FO3

isomer,ΔH relative to the lowest isomer listed (kcal/mol)
CO[C@@H]1C[C@@H](F)C(=O)O1,0.0
CO[C@@H]1C[C@H](F)C(=O)O1,1.4

C9H19NO

isomer,ΔH relative to the lowest isomer listed (kcal/mol)
CN[C@@H]1CCC[C@@](C)(OC)C1,0.0
CN[C@@H]1CCC[C@](C)(OC)C1,1.2